Computed enthalpies of homolysis (gas phase, 298.15 K, from a machine-learned potential, ±0.02 eV)

**Fc1cnc(Cl)nc1**

bond,radicals formed,enthalpy of homolysis (eV)
C-F,fluorine atom ([F]) + Clc1nc[c]cn1,5.418
C-Cl,Fc1cn[c]nc1 + chlorine atom ([Cl]),4.059
C-H,Fc1[c]nc(Cl)nc1 + hydrogen atom ([H]),4.703

**Fc1cnc(F)nc1**

bond,radicals formed,enthalpy of homolysis (eV)
C-F,fluorine atom ([F]) + Fc1nc[c]cn1,5.424
C-F,Fc1cn[c]nc1 + fluorine atom ([F]),5.601
C-H,Fc1[c]nc(F)nc1 + hydrogen atom ([H]),4.732

**Fc1cnc(S)nc1**

bond,radicals formed,enthalpy of homolysis (eV)
C-F,fluorine atom ([F]) + Sc1nc[c]cn1,5.412
C-S,Fc1cn[c]nc1 + sulfanyl radical ([SH]),3.793
C-H,Fc1[c]nc(S)nc1 + hydrogen atom ([H]),4.677
S-H,Fc1cnc([S])nc1 + hydrogen atom ([H]),3.885

**Fc1cncnc1**

bond,radicals formed,enthalpy of homolysis (eV)
C-F,fluorine atom ([F]) + [c]1cncnc1,5.411
C-H,Fc1[c]ncnc1 + hydrogen atom ([H]),4.663
C-H,Fc1cn[c]nc1 + hydrogen atom ([H]),4.783

**Fc1ncc(S)cn1**

bond,radicals formed,enthalpy of homolysis (eV)
C-F,fluorine atom ([F]) + Sc1cn[c]nc1,5.613
C-S,Fc1nc[c]cn1 + sulfanyl radical ([SH]),3.871
C-H,Fc1n[c]c(S)cn1 + hydrogen atom ([H]),4.689
S-H,Fc1ncc([S])cn1 + hydrogen atom ([H]),3.496

**N#Cc1cnc(S)nc1**

bond,radicals formed,enthalpy of homolysis (eV)
C-C,[C]#N + Sc1nc[c]cn1,5.794
C-S,N#Cc1cn[c]nc1 + sulfanyl radical ([SH]),3.838
C-H,N#Cc1[c]nc(S)nc1 + hydrogen atom ([H]),4.696
S-H,N#Cc1cnc([S])nc1 + hydrogen atom ([H]),3.898